# Electron affinities of radicals (calculated, gas phase, 298.15 K, ±0.5 kcal/mol)

radical: anion, electron affinity (kcal/mol)
- [CH2]C(=O)NC1CC1N: [CH2-]C(=O)NC1CC1N, 39.5
- CC(=O)NC1CC1[NH]: CC(=O)NC1CC1[NH-], 33.3
- CC([NH])(C#N)c1ccncc1: CC([NH-])(C#N)c1ccncc1, 49.8
- [NH]c1cnoc1C(F)F: [NH-]c1cnoc1C(F)F, 48.5
- CSC[N]C(=O)OCC1CC1: CSC[N-]C(=O)OCC1CC1, 67.7